## Geometry and vibrations, computed (gas phase, Å, at the energy minimum)

### COC/C=C/C[N+](=O)[O-], C5H9NO3

Frequencies (harmonic, cm-1): 24, 51, 66, 92, 147, 217, 244, 299, 335, 372, 475, 617, 690, 720, 812, 914, 940, 985, 999, 1046, 1080, 1130, 1177, 1188, 1210, 1248, 1271, 1308, 1331, 1360, 1409, 1426, 1481, 1482, 1502, 1505, 1521, 1616, 1731, 2965, 2990, 3000, 3058, 3099, 3148, 3157, 3174, 3209
Zero-point energy: 91.2 kcal/mol
Entropy at 298.15 K (vibrations below 60 cm^-1 counted as 60): 419.5 J/(mol K)
Rotational constants (GHz): 3.956, 0.628, 0.593

18
COC/C=C/C[N+](=O)[O-]
C 1.1577 -2.7209 -1.2233
O 0.8288 -1.4374 -0.7425
C -0.5520 -1.2017 -0.8057
C -0.8708 0.1579 -0.2837
C 0.0357 1.0164 0.1765
C -0.3469 2.3662 0.6843
N -0.0799 2.4345 2.1613
O -1.0324 2.3101 2.9133
O 1.0818 2.5831 2.5043
H 2.2315 -2.8383 -1.1184
H 0.8837 -2.8296 -2.2768
H 0.6515 -3.4993 -0.6453
H -1.0958 -1.9537 -0.2178
H -0.9099 -1.2897 -1.8409
H -1.9202 0.4317 -0.2959
H 1.0823 0.7486 0.2014
H 0.2602 3.1556 0.2496
H -1.4054 2.5662 0.5595

### COC/C=C\C[N+](=O)[O-], C5H9NO3

Frequencies (harmonic, cm-1): 33, 47, 73, 91, 160, 205, 233, 310, 411, 469, 480, 579, 638, 689, 817, 932, 956, 985, 996, 1021, 1028, 1132, 1172, 1188, 1220, 1238, 1258, 1282, 1342, 1379, 1407, 1450, 1481, 1487, 1501, 1504, 1518, 1614, 1713, 2983, 2997, 3023, 3054, 3110, 3145, 3171, 3182, 3198
Zero-point energy: 91.4 kcal/mol
Entropy at 298.15 K (vibrations below 60 cm^-1 counted as 60): 415.6 J/(mol K)
Rotational constants (GHz): 3.850, 0.739, 0.658

18
COC/C=C\C[N+](=O)[O-]
C 0.8696 2.0050 -2.2558
O -0.2702 1.4632 -1.6280
C 0.0772 0.7492 -0.4626
C -1.1856 0.3005 0.1906
C -1.3868 -0.8540 0.8283
C -0.3538 -1.9265 0.9753
N 0.5209 -1.6226 2.1610
O 1.4012 -0.7923 1.9950
O 0.2760 -2.1977 3.2079
H 0.5294 2.5356 -3.1397
H 1.5686 1.2179 -2.5542
H 1.3902 2.7019 -1.5922
H 0.6351 1.3952 0.2278
H 0.7372 -0.0906 -0.7058
H -1.9951 1.0186 0.1453
H -2.3393 -1.0363 1.3063
H -0.7946 -2.8963 1.1754
H 0.3201 -1.9708 0.1256

### COC/C=C/Cc1ccc(F)cc1, C11H13FO

Frequencies (harmonic, cm-1): 16, 24, 49, 90, 121, 149, 202, 225, 280, 301, 354, 394, 421, 422, 461, 494, 520, 563, 645, 724, 752, 827, 830, 846, 872, 913, 950, 955, 976, 983, 1001, 1035, 1083, 1100, 1120, 1154, 1176, 1184, 1199, 1226, 1228, 1264, 1286, 1312, 1320, 1327, 1342, 1359, 1401, 1448, 1476, 1486, 1495, 1499, 1518, 1552, 1645, 1659, 1720, 2995, 3000, 3039, 3061, 3087, 3092, 3133, 3141, 3144, 3177, 3181, 3214, 3216
Zero-point energy: 135.0 kcal/mol
Entropy at 298.15 K (vibrations below 60 cm^-1 counted as 60): 472.1 J/(mol K)
Rotational constants (GHz): 1.535, 0.339, 0.296

26
COC/C=C/Cc1ccc(F)cc1
C -2.5250 -1.4175 1.6679
O -3.5554 -0.6397 1.0985
C -3.1424 0.6901 0.8373
C -2.1538 0.7756 -0.2832
C -0.9203 1.2608 -0.1460
C 0.0973 1.3293 -1.2457
C 1.3109 0.4922 -0.9193
C 2.5186 1.0810 -0.5555
C 3.6253 0.3070 -0.2169
C 3.5003 -1.0675 -0.2517
F 4.5613 -1.8262 0.0730
C 2.3183 -1.6922 -0.6101
C 1.2259 -0.9009 -0.9390
H -2.9455 -2.3968 1.8761
H -1.6744 -1.5242 0.9905
H -2.1697 -0.9712 2.6023
H -2.7177 1.1394 1.7431
H -4.0544 1.2286 0.5827
H -2.4841 0.4011 -1.2474
H -0.5965 1.6107 0.8304
H 0.4110 2.3636 -1.3984
H -0.3552 0.9857 -2.1772
H 2.6021 2.1596 -0.5364
H 4.5662 0.7540 0.0669
H 2.2661 -2.7706 -0.6275
H 0.2911 -1.3719 -1.2142

### COC/C=C\Cc1ccc(F)cc1, C11H13FO

Frequencies (harmonic, cm-1): 22, 33, 38, 92, 95, 169, 212, 234, 265, 339, 359, 404, 424, 429, 450, 513, 559, 585, 644, 713, 724, 800, 832, 848, 864, 922, 954, 984, 991, 994, 1008, 1018, 1035, 1110, 1123, 1155, 1180, 1186, 1216, 1224, 1228, 1263, 1264, 1289, 1305, 1326, 1348, 1394, 1446, 1452, 1480, 1489, 1500, 1514, 1531, 1553, 1644, 1658, 1713, 2988, 2995, 3031, 3050, 3052, 3094, 3142, 3149, 3174, 3174, 3178, 3213, 3215
Zero-point energy: 135.2 kcal/mol
Entropy at 298.15 K (vibrations below 60 cm^-1 counted as 60): 470.6 J/(mol K)
Rotational constants (GHz): 1.413, 0.390, 0.323

26
COC/C=C\Cc1ccc(F)cc1
C -0.5394 2.2839 2.8891
O 0.2458 1.2132 2.4159
C -0.4353 -0.0230 2.5603
C 0.4663 -1.1130 2.0834
C 0.3524 -1.7704 0.9264
C -0.6855 -1.5493 -0.1343
C -0.1295 -0.7827 -1.3148
C -0.2557 -1.2735 -2.6116
C 0.2340 -0.5614 -3.7031
C 0.8527 0.6509 -3.4701
F 1.3322 1.3478 -4.5160
C 1.0006 1.1709 -2.1962
C 0.5079 0.4447 -1.1193
H -0.8033 2.1444 3.9421
H -1.4615 2.3837 2.3078
H 0.0500 3.1900 2.7852
H -0.6896 -0.1750 3.6162
H -1.3736 0.0050 1.9976
H 1.3026 -1.3462 2.7305
H 1.1078 -2.5111 0.6889
H -1.0565 -2.5133 -0.4848
H -1.5424 -1.0116 0.2714
H -0.7440 -2.2250 -2.7772
H 0.1429 -0.9335 -4.7125
H 1.4950 2.1211 -2.0596
H 0.6260 0.8332 -0.1151